Electron affinities of radicals, computed (gas phase, 298.15 K, machine-learned potential, ±0.5 kcal/mol)

radical,anion,electron affinity (kcal/mol)
COc1ccc(C=C=C[NH])cc1,COc1ccc(C=C=C[NH-])cc1,39.8
COc1ccc(C=C=Cc2ccc([NH])cc2)cc1,COc1ccc(C=C=Cc2ccc([NH-])cc2)cc1,43.0
[CH2]S(=O)(=O)C=C=CC1CCC1,[CH2-]S(=O)(=O)C=C=CC1CCC1,54.5
COc1ccc(C=C=C[S])cc1,COc1ccc(C=C=C[S-])cc1,54.7
[CH2]S(=O)(=O)C=C=CC(F)F,[CH2-]S(=O)(=O)C=C=CC(F)F,63.3